Calculated proton affinities of N#CCC(=O)C=C(O)C(F)F (isolated molecules, 298.15 K, ±0.5 kcal/mol)

ion formed: atom | proton affinity (kcal/mol)
N#CCC(=[OH+])C=C(O)C(F)F: O | 188.5
[NH+]#CCC(=O)C=C(O)C(F)F: N | 186.6